Bonds broken and formed (calculated, isolated molecules, 298.15 K, bond dissociation enthalpies in kJ/mol, machine-learned potential, ±2 kJ/mol)

COc1cccc(C(C)=O)n1 + hydrogen ([H][H]) -> COc1cccc(C=O)n1 + methane (C): ΔH -23.1 kJ/mol
  broken: C-C in COc1cccc(C(C)=O)n1 368.5, H-H in hydrogen ([H][H]) 435.4
  formed: C-H in COc1cccc(C=O)n1 389.0, C-H in methane (C) 438.0

COc1cccc(C(C)C)n1 + methane (C) -> isobutane (CC(C)C) + 2-methoxypyridine (COc1ccccn1): ΔH 30.3 kJ/mol
  broken: C-C in COc1cccc(C(C)C)n1 413.2, C-H in methane (C) 438.0
  formed: C-C in isobutane (CC(C)C) 369.2, C-H in 2-methoxypyridine (COc1ccccn1) 451.7